A distorted molecule, computed positions (Å), relaxed positions (Å), forces (meV/Å, ±9) and work on the way back, half of force times distance (meV). Atoms in the order of the SMILES, hydrogens last

**CC(C)N(N)C(=O)O**

Positions:
C1 -0.103 1.687 0.100
C2 -0.262 0.340 -0.587
C3 -1.673 0.043 -0.918
N4 0.224 -0.713 0.224
N5 -0.410 -0.904 1.470
C6 1.534 -1.058 0.197
O7 2.064 -1.742 1.147
O8 2.155 -0.693 -0.856
H9 -0.710 1.733 1.041
H10 -0.547 2.532 -0.554
H11 0.945 1.950 0.300
H12 0.347 0.407 -1.466
H13 -2.120 0.891 -1.609
H14 -2.300 -0.031 -0.002
H15 -1.768 -0.896 -1.400
H16 0.221 -0.774 2.273
H17 -0.714 -1.862 1.450
H18 3.117 -1.024 -0.789

Relaxed positions:
C1 -0.150 1.742 0.113
C2 -0.272 0.390 -0.575
C3 -1.711 0.069 -0.941
N4 0.274 -0.675 0.273
N5 -0.422 -0.904 1.478
C6 1.565 -1.083 0.236
O7 2.102 -1.755 1.092
O8 2.212 -0.672 -0.882
H9 -0.709 1.738 1.047
H10 -0.551 2.528 -0.525
H11 0.893 1.972 0.329
H12 0.334 0.385 -1.476
H13 -2.103 0.842 -1.601
H14 -2.329 0.032 -0.047
H15 -1.775 -0.889 -1.454
H16 0.243 -0.803 2.238
H17 -0.702 -1.878 1.489
H18 3.096 -1.044 -0.797

Forces:
C1 -1330 1914 -23
C2 -263 1689 186
C3 -2402 2251 -698
N4 1503 -805 1296
N5 -582 182 2
C6 191 -3344 5333
O7 -1176 2097 -2940
O8 3795 198 -2411
H9 696 -186 -645
H10 785 -1368 833
H11 -311 -209 20
H12 181 -424 -560
H13 805 -1760 1354
H14 490 332 -564
H15 -39 -839 -744
H16 -42 -182 -951
H17 -15 -186 459
H18 -2285 638 54

Work:
C1 84
C2 45
C3 83
N4 54
N5 4
C6 149
O7 45
O8 142
H9 -2
H10 13
H11 6
H12 6
H13 55
H14 16
H15 17
H16 19
H17 10
H18 17

Sum of the work: 763 meV. Energy above the relaxed shape: 776 meV